A distorted molecule: calculated forces (eV/Å, ±0.009) and positions (Å); atoms in the order of the SMILES, hydrogens last

**C=CN1C[C@@H]1c1ccco1**

Energy above the relaxed shape: 3.293 eV

{"atoms": ["C", "C", "N", "C", "C", "C", "C", "C", "C", "O", "H", "H", "H", "H", "H", "H", "H", "H", "H"],
 "forces": [[3.323, -1.786, -1.898], [-3.078, 5.073, 8.093], [1.934, -0.164, 3.208], [-3.904, 0.806, 1.664], [1.027, -3.345, -5.744], [1.125, 1.707, -4.166], [-1.235, 1.9, 3.127], [0.166, 0.585, -5.784], [-2.069, 4.916, 2.206], [0.221, -1.989, 3.924], [-0.62, -0.013, -0.468], [1.236, -0.341, 0.181], [-2.549, -2.218, -6.578], [0.547, -0.187, -0.541], [1.916, -1.237, 2.33], [-0.69, 2.636, 0.947], [1.936, -3.725, -2.083], [0.263, -1.769, 3.052], [0.453, -0.852, -1.468]],
 "positions": [[-2.126, -0.515, 1.786], [-1.162, -1.173, 0.893], [0.131, -1.445, 1.093], [1.106, -0.364, 1.785], [1.23, -0.773, 0.481], [0.794, 0.06, -0.615], [0.933, -0.062, -2.003], [0.381, 1.079, -2.608], [-0.049, 1.803, -1.625], [0.241, 1.303, -0.463], [-1.717, -0.203, 2.761], [-3.197, -0.359, 1.519], [-1.55, -1.42, 0.068], [0.534, 0.526, 2.077], [1.611, -0.83, 2.517], [1.929, -1.665, 0.106], [1.309, -0.801, -2.527], [0.314, 1.502, -3.748], [-0.544, 2.776, -1.382]]}